**Car of single atoms of H and O, H14O11, calculated**

Start (Å):
O -3.09 0.08 -0.03
O -2.17 0.05 -0.11
O -0.31 -0.00 -0.06
H 0.43 0.01 0.07
O 1.42 -0.05 -0.04
H 2.34 -0.03 0.02
H 3.13 0.25 -0.15
O 3.21 1.14 -0.04
H 2.38 1.26 0.04
H 1.54 1.53 0.05
H 1.11 2.11 -0.07
H 0.39 2.44 0.01
O -0.63 2.47 0.03
H -1.33 2.20 -0.07
O -1.85 1.47 -0.02
H -2.53 1.19 0.00
H -3.16 0.93 0.03
H -0.99 -0.88 -0.03
O -2.65 -0.91 -0.08
H -2.30 -1.63 -0.11
H -1.50 -1.68 0.03
O 2.71 -0.96 -0.03
H 0.96 -0.85 -0.04
O 1.37 -1.73 -0.01
O 2.30 -1.64 -0.04

Relaxed: H2O3, 4 H2O, O3, H2, HO and H
Energy released: 126.3 eV, ±2%

Heated to 2200 K, 1.5 ps at each temperature: HO2, 4 H2O, O3, 2 HO, H2 (hydrogen) and H